Calculated bonds broken and formed (gas phase, 298.15 K, bond dissociation enthalpies in kcal/mol, from a machine-learned potential, ±0.5 kcal/mol)

O=C(O)CC(O)CO + C -> CO + O=CCC(O)CO: ΔH 33.3 kcal/mol
  broken: O-C in O=C(O)CC(O)CO 110.4, C-H in C 104.7
  formed: O-C in CO 91.8, C-H in O=CCC(O)CO 90.0

NC(=O)CC=CC(=O)CC(N)=O + Cl -> NC(=O)CC=CC(=O)CCl + NC=O: ΔH 17.0 kcal/mol
  broken: C-C in NC(=O)CC=CC(=O)CC(N)=O 82.7, Cl-H in Cl 103.0
  formed: C-Cl in NC(=O)CC=CC(=O)CCl 74.9, C-H in NC=O 93.8

CC(C)(CC(F)F)C1CCCCO1 + O -> OC(F)F + CC(C)(C)C1CCCCO1: ΔH 0.3 kcal/mol
  broken: C-C in CC(C)(CC(F)F)C1CCCCO1 95.5, O-H in O 118.6
  formed: C-O in OC(F)F 111.9, C-H in CC(C)(C)C1CCCCO1 101.9

CC1NC(=O)NC1=O + ClCl -> CCl + O=C1NC(=O)C(Cl)N1: ΔH -15.9 kcal/mol
  broken: C-C in CC1NC(=O)NC1=O 76.7, Cl-Cl in ClCl 57.8
  formed: C-Cl in CCl 83.6, C-Cl in O=C1NC(=O)C(Cl)N1 66.8